Reaction energies, computed (gas phase, 298.15 K, machine-learned potential, ±3 kJ/mol)

| reaction | ΔH (kJ/mol) | ΔG (kJ/mol) |
| --- | --- | --- |
| CS(=O)(=O)c1cocc1[N+](=O)[O-] + O ⇌ CS(=O)(=O)c1ccoc1 + O[N+](=O)[O-] | 95.5 | 87.6 |
| CS(=O)(=O)c1ccoc1Cl + Cl ⇌ CS(=O)(=O)c1ccoc1 + ClCl | 103.1 | 100.0 |
| CS(=O)(=O)c1cocc1Cl + Br ⇌ CS(=O)(=O)c1cocc1Br + Cl | -7.1 | -6.8 |
| CS(=O)(=O)c1coc(Cl)c1Br + Cl ⇌ CS(=O)(=O)c1cocc1Br + ClCl | 106.5 | 104.5 |
| CS(=O)(=O)c1c(C#N)coc1Cl + Cl ⇌ CS(=O)(=O)c1cocc1C#N + ClCl | 96.4 | 93.8 |
| C#N + Cc1cocc1S(C)(=O)=O ⇌ CS(=O)(=O)c1cocc1C#N + C | -17.5 | -15.0 |